Calculated electron affinities of radicals (gas phase, 298.15 K, ±0.02 eV)

radical	anion	electron affinity (eV)
CCCC=CC(=O)[CH]C(C)(C)C	CCCC=CC(=O)[CH-]C(C)(C)C	2.006
CCCC=CC(=O)[CH]Br	CCCC=CC(=O)[CH-]Br	2.224
[CH2]C(=O)CC(=O)C=CCCC	[CH2-]C(=O)CC(=O)C=CCCC	2.291
CCCC=CC(=O)[CH]C(C)=O	CCCC=CC(=O)[CH-]C(C)=O	2.820
CCCC=CC(=O)[CH]C(F)(F)F	CCCC=CC(=O)[CH-]C(F)(F)F	2.825
CCCC=CC(=O)[CH]C(=O)OC	CCCC=CC(=O)[CH-]C(=O)OC	2.862